Deprotonation enthalpies (calculated, isolated molecules, 298.15 K, machine-learned potential, ±0.5 kcal/mol)

C#CCC(=O)OOC(C)=O:

ion formed	atom	deprotonation enthalpy (kcal/mol)
[C-]#CCC(=O)OOC(C)=O	C	365.4

COP(=O)(OC)OCC#N:

ion formed	atom	deprotonation enthalpy (kcal/mol)
COP(=O)(OC)O[CH-]C#N	C	361.0